# Isomers of C9H13N (calculated, isolated molecules, 298.15 K, from a machine-learned potential, ±0.8 kJ/mol)

{"isomer": "C=C(C)/C=C/C=C/C=C/N", "relative_enthalpy_kj_per_mol": 0}
{"isomer": "C=C(C)/C=C/C=C\\C=C\\N", "relative_enthalpy_kj_per_mol": 5}
{"isomer": "C=C(C)/C=C/C=C/C=C\\N", "relative_enthalpy_kj_per_mol": 2}
{"isomer": "C=C(C)/C=C/C=C\\C=C/N", "relative_enthalpy_kj_per_mol": 7}